A distorted molecule: calculated forces (eV/Å, ±0.009) and positions (Å); atoms in the order of the SMILES, hydrogens last

**CC(=O)C[C@H]1O[C@@H]1C(=O)O**

Energy above the relaxed shape: 8.151 eV

Forces:
C1 -0.269 7.137 -5.443
C2 22.318 32.986 -11.486
O3 -19.068 -36.091 13.975
C4 -1.630 -6.145 5.085
C5 -4.400 6.940 -0.984
O6 -2.014 -4.366 -2.364
C7 0.922 -0.710 5.114
C8 2.679 -3.277 5.352
O9 -2.827 -1.098 -3.824
O10 -1.044 4.403 -3.973
H11 -1.306 -0.459 3.139
H12 -2.201 -0.651 -0.888
H13 0.534 -1.958 -0.653
H14 -0.386 1.138 1.807
H15 3.121 1.240 -4.393
H16 0.855 -1.573 -0.470
H17 3.685 4.461 -2.577
H18 1.032 -1.975 2.586

Positions:
C1 -2.198 1.336 -1.677
C2 -1.801 0.435 -0.718
O3 -2.232 -0.384 -0.423
C4 -0.317 0.937 -0.299
C5 0.357 -0.458 0.496
O6 0.990 -1.301 -0.380
C7 1.744 -0.634 0.470
C8 2.304 -1.232 1.697
O9 3.040 -0.725 2.579
O10 1.900 -2.663 1.875
H11 -1.610 1.378 -2.764
H12 -3.216 1.302 -1.860
H13 -2.147 2.442 -1.278
H14 -0.387 1.737 0.363
H15 0.314 1.278 -0.958
H16 -0.362 -0.592 1.324
H17 2.413 -0.025 0.152
H18 1.369 -2.574 0.961